Geometry and vibrations (calculated, isolated molecules, Å, at the energy minimum):

O=C1OC[C@@H](C2CC2)[C@@H]1c1ccccc1, C13H14O2

Vibrational wavenumbers, cm⁻¹: 32, 50, 58, 98, 132, 154, 193, 245, 280, 295, 358, 409, 437, 456, 513, 586, 618, 628, 665, 708, 716, 764, 785, 833, 854, 858, 871, 916, 932, 940, 949, 985, 990, 1005, 1020, 1052, 1054, 1071, 1079, 1100, 1104, 1129, 1135, 1158, 1174, 1180, 1202, 1204, 1220, 1225, 1229, 1272, 1305, 1321, 1334, 1355, 1380, 1396, 1451, 1475, 1489, 1520, 1527, 1537, 1634, 1656, 1850, 3017, 3031, 3047, 3135, 3144, 3144, 3150, 3171, 3177, 3188, 3197, 3208, 3231, 3244
Zero-point energy: 635 kJ/mol
Entropy at 298.15 K (vibrations below 60 cm^-1 counted as 60): 472.1 J/(mol K)
Rotational constants (GHz): 0.791, 0.540, 0.363

29
O=C1OC[C@@H](C2CC2)[C@@H]1c1ccccc1
H 0.95 1.86 2.76
H 1.77 1.26 0.47
H 2.14 0.68 3.50
C -0.98 0.66 -1.85
C 0.86 -0.18 1.89
C 2.00 0.58 1.28
C -2.42 -0.92 0.26
H -1.38 -1.24 2.90
C -0.44 1.12 -3.05
C 0.76 -1.00 -1.72
O -3.22 -1.20 -0.58
H -0.65 1.07 1.05
C -0.90 -0.86 0.16
O -2.79 -0.60 1.53
H -1.87 1.11 -1.45
C 1.51 0.94 2.65
C 0.70 0.52 -3.58
H 2.95 0.08 1.19
C -1.63 -0.34 2.33
C -0.38 -0.41 -1.17
H -0.92 1.94 -3.57
H 1.11 0.88 -4.51
H 1.23 -1.83 -1.20
C 1.30 -0.54 -2.91
H 2.18 -1.01 -3.32
H 1.07 -1.18 2.22
H -0.55 -1.88 0.35
H -1.88 0.46 3.03
C -0.53 0.02 1.35

O=C1OC[C@@H](C2CC2)[C@H]1c1ccccc1, C13H14O2

Vibrational wavenumbers, cm⁻¹: 42, 58, 75, 83, 136, 158, 194, 252, 270, 294, 386, 411, 418, 494, 505, 562, 626, 669, 695, 712, 718, 768, 792, 831, 840, 860, 880, 905, 924, 934, 946, 989, 997, 1007, 1018, 1048, 1052, 1055, 1075, 1078, 1104, 1112, 1141, 1173, 1180, 1203, 1208, 1211, 1215, 1228, 1240, 1269, 1281, 1316, 1330, 1351, 1374, 1397, 1452, 1475, 1488, 1520, 1528, 1535, 1632, 1653, 1850, 3030, 3052, 3105, 3135, 3141, 3146, 3164, 3170, 3174, 3188, 3197, 3209, 3229, 3242
Zero-point energy: 636 kJ/mol
Entropy at 298.15 K (vibrations below 60 cm^-1 counted as 60): 470.1 J/(mol K)
Rotational constants (GHz): 0.733, 0.585, 0.392

29
O=C1OC[C@@H](C2CC2)[C@H]1c1ccccc1
C 1.75 -1.53 2.68
C -1.73 2.20 0.38
H 1.35 1.54 1.32
O 0.20 -1.08 -2.78
C -1.52 0.79 -0.09
C -0.98 -0.78 -2.01
C 1.29 -1.69 0.32
C 1.28 -0.42 -2.27
H -1.82 -0.71 -2.69
O 2.37 -0.53 -2.75
H -3.67 1.11 0.36
C 1.41 0.46 1.38
H 1.17 -2.30 -0.57
C 0.85 0.40 -1.06
C -0.67 0.54 -1.29
H -1.27 2.99 -0.19
H 1.62 -3.38 1.59
H -1.78 2.37 1.45
H 1.83 0.46 3.48
C -2.86 1.44 -0.26
C 1.67 -0.15 2.60
H -1.45 0.03 0.69
H 1.36 1.36 -1.10
H -3.15 1.73 -1.27
C 1.21 -0.30 0.23
H -0.82 1.35 -2.01
H 1.96 -2.01 3.63
H -1.15 -1.58 -1.29
C 1.56 -2.30 1.54

O=C1OC[C@@H](C2CC2)[C@H]1c1ccco1, C11H12O3

Vibrational wavenumbers, cm⁻¹: 55, 56, 76, 97, 144, 159, 206, 278, 290, 315, 344, 462, 522, 585, 609, 675, 710, 738, 747, 764, 808, 832, 837, 851, 885, 894, 906, 939, 950, 958, 992, 1018, 1031, 1052, 1073, 1078, 1086, 1106, 1135, 1165, 1170, 1191, 1200, 1223, 1231, 1243, 1252, 1263, 1291, 1327, 1359, 1400, 1427, 1449, 1476, 1520, 1526, 1550, 1647, 1848, 3017, 3056, 3081, 3137, 3141, 3148, 3151, 3230, 3244, 3262, 3280, 3292
Zero-point energy: 557 kJ/mol
Entropy at 298.15 K (vibrations below 60 cm^-1 counted as 60): 455.0 J/(mol K)
Rotational constants (GHz): 0.956, 0.680, 0.464

26
O=C1OC[C@@H](C2CC2)[C@H]1c1ccco1
H -0.97 1.08 -3.78
H 0.69 0.88 1.44
C -1.38 1.42 1.98
C 0.29 -1.32 -0.25
H -1.88 1.39 -0.18
C -1.13 1.72 0.53
H -0.62 2.63 0.27
H -0.13 -2.25 -0.63
C -0.16 -1.73 2.01
C -0.34 0.64 1.22
C -0.60 -0.80 0.89
H -0.27 -1.29 3.00
H -1.66 -0.94 0.66
H -0.66 -2.69 1.98
H -2.30 0.90 2.24
C 1.56 -1.70 0.49
H 1.67 1.75 -3.58
H 2.58 0.27 -1.44
O 1.25 -1.94 1.79
C 0.52 -0.39 -1.38
C 1.58 0.31 -1.84
C 1.11 1.08 -2.96
O 2.68 -1.81 0.07
H -1.04 2.13 2.72
C -0.20 0.77 -3.09
O -0.59 -0.13 -2.14

O=C1OC[C@@H](C2CCC2)[C@@H]1C1CCC1, C12H18O2

Vibrational wavenumbers, cm⁻¹: 41, 56, 73, 92, 109, 132, 142, 160, 220, 288, 320, 349, 390, 432, 536, 602, 642, 692, 711, 758, 776, 787, 790, 828, 886, 904, 912, 937, 939, 941, 962, 964, 977, 995, 1005, 1040, 1064, 1065, 1098, 1117, 1127, 1155, 1196, 1198, 1206, 1207, 1226, 1235, 1248, 1258, 1260, 1262, 1265, 1273, 1274, 1284, 1289, 1295, 1298, 1318, 1329, 1395, 1400, 1419, 1482, 1483, 1490, 1490, 1517, 1518, 1529, 1839, 3032, 3033, 3046, 3047, 3049, 3053, 3062, 3068, 3070, 3071, 3072, 3111, 3113, 3114, 3120, 3126, 3134, 3140
Zero-point energy: 741 kJ/mol
Entropy at 298.15 K (vibrations below 60 cm^-1 counted as 60): 481.5 J/(mol K)
Rotational constants (GHz): 0.982, 0.485, 0.382

32
O=C1OC[C@@H](C2CCC2)[C@@H]1C1CCC1
H -0.14 -2.07 -1.37
H -1.03 -4.32 -0.74
C -1.14 -2.06 -0.93
C -0.93 -2.92 1.04
O -0.96 1.10 2.36
H -2.08 -1.09 0.78
H -1.46 -3.19 1.95
H -2.57 -3.58 -0.26
H -0.03 2.97 -1.63
H 0.91 0.29 2.66
C -1.10 -1.48 0.50
H 0.88 3.90 -0.43
H -0.47 -0.80 2.95
H 2.15 2.79 -2.86
C -0.07 -0.03 2.29
C -1.49 -3.43 -0.31
H 1.58 1.79 0.67
C 2.12 2.57 -1.79
C 0.86 2.98 -1.00
H -0.88 0.76 -0.80
C -0.29 0.88 0.11
C 0.98 1.65 -0.23
H 2.72 0.48 -1.11
H 1.25 0.58 -2.11
H -1.84 -1.63 -1.64
H 3.03 2.96 -1.33
H 0.95 -0.86 0.56
H 0.12 -3.17 1.15
C -1.11 1.65 1.13
O -1.77 2.63 0.95
C 1.86 1.11 -1.37
C -0.03 -0.45 0.82

O=C1OC[C@@H](C2CCC2)[C@H]1C1CCC1, C12H18O2

Vibrational wavenumbers, cm⁻¹: 61, 78, 94, 97, 124, 141, 152, 190, 241, 293, 324, 361, 378, 456, 540, 590, 622, 668, 722, 741, 779, 793, 795, 821, 886, 911, 916, 938, 939, 942, 955, 966, 976, 994, 1006, 1036, 1059, 1072, 1085, 1114, 1120, 1160, 1192, 1203, 1207, 1210, 1230, 1235, 1255, 1257, 1259, 1260, 1265, 1267, 1274, 1277, 1287, 1292, 1302, 1318, 1333, 1394, 1417, 1420, 1481, 1484, 1491, 1492, 1517, 1518, 1527, 1842, 2993, 3034, 3046, 3046, 3049, 3054, 3058, 3066, 3068, 3070, 3071, 3113, 3115, 3118, 3127, 3130, 3134, 3144
Zero-point energy: 742 kJ/mol
Entropy at 298.15 K (vibrations below 60 cm^-1 counted as 60): 471.7 J/(mol K)
Rotational constants (GHz): 0.871, 0.595, 0.402

32
O=C1OC[C@@H](C2CCC2)[C@H]1C1CCC1
C 0.52 1.54 1.35
O 1.13 -2.73 -1.41
H -1.67 -0.20 0.96
O 0.11 -2.93 0.57
C -0.11 1.26 -3.30
H 1.36 -0.47 1.24
H 2.04 1.53 2.92
H -0.74 0.30 3.33
H 0.60 2.41 3.44
H -0.47 1.98 1.22
H 0.79 1.87 -3.36
H 1.11 0.33 -1.15
H -0.57 2.18 -1.28
C 0.14 0.04 -1.55
H -1.44 -1.34 -1.13
H 1.20 1.94 0.60
H 1.19 -0.61 -3.44
C -0.73 -0.74 0.80
H -1.77 1.03 -1.90
H -1.84 -2.59 1.17
C -0.84 -2.17 1.33
C 0.96 1.59 2.83
C 0.25 -0.23 -3.07
C -0.48 -1.03 -0.68
H 0.80 -0.51 3.67
C -0.71 1.29 -1.88
C 0.31 0.20 3.02
H -0.58 -2.27 2.38
H -0.76 1.50 -4.13
C 0.40 -0.00 1.49
C 0.35 -2.30 -0.61
H -0.56 -0.88 -3.40

O=C1OC[C@@H](C2CCC2)[C@@H]1[C@H]1CO1, C10H14O3

Vibrational wavenumbers, cm⁻¹: 51, 66, 71, 108, 132, 163, 190, 214, 278, 350, 389, 419, 479, 540, 632, 685, 731, 758, 778, 792, 807, 889, 906, 914, 940, 940, 950, 965, 992, 1016, 1045, 1064, 1082, 1103, 1119, 1128, 1171, 1178, 1194, 1204, 1205, 1231, 1241, 1260, 1265, 1271, 1275, 1288, 1292, 1298, 1325, 1358, 1407, 1420, 1434, 1483, 1491, 1518, 1522, 1535, 1837, 3033, 3047, 3051, 3058, 3073, 3078, 3079, 3115, 3117, 3122, 3129, 3136, 3136, 3231
Zero-point energy: 603 kJ/mol
Entropy at 298.15 K (vibrations below 60 cm^-1 counted as 60): 453.4 J/(mol K)
Rotational constants (GHz): 1.527, 0.511, 0.475

27
O=C1OC[C@@H](C2CCC2)[C@@H]1[C@H]1CO1
C -1.34 -0.66 1.63
H -0.97 -3.17 2.32
C -0.38 -3.43 1.45
H 0.11 -4.39 1.47
H 2.30 3.00 -1.90
H 1.47 3.68 -0.50
C -0.26 -0.11 -0.42
H -0.21 1.81 0.55
H -2.14 -1.04 -1.06
H 2.27 1.64 0.71
C 0.26 1.31 -0.30
H -2.19 0.74 -1.03
C 1.58 2.80 -1.12
C 0.20 2.23 -1.54
O -2.28 -0.16 0.80
H 0.21 -0.59 -1.28
C -1.78 -0.14 -0.55
C 1.79 1.53 -0.26
H 2.30 0.75 -0.83
H -0.63 2.92 -1.63
H 0.28 1.64 -2.46
C 0.16 -2.38 0.61
H 0.79 -0.53 1.46
O -1.54 -0.85 2.80
C -0.05 -0.91 0.86
H 1.05 -2.60 0.03
O -1.00 -3.11 0.19